Molecules in contact, calculated (gas phase, best geometry found, against the relaxed molecules far apart, from a machine-learned potential, ±0.004 eV)

pair: binding energy (eV); closest contact
- C/C=C/N with phenol (Oc1ccccc1): 0.388; N···H 1.91 Å
- CC(N)=C=O with benzene (c1ccccc1): 0.210; H···C 2.63 Å